## Calculated reaction enthalpies from bond strengths (isolated molecules, 298.15 K, bond dissociation enthalpies in kJ/mol, from a machine-learned potential, ±2 kJ/mol)

C#Cc1ccccc1C(=O)OC + methane, C -> propyne, C#CC + methoxycarbonylbenzene, COC(=O)c1ccccc1
Broken: C-C in C#Cc1ccccc1C(=O)OC 571.1, C-H in methane, C 438.0
Formed: C-C in propyne, C#CC 528.0, C-H in methoxycarbonylbenzene, COC(=O)c1ccccc1 475.6
ΔH = 1009.1 - 1003.6 = 5.5 kJ/mol